**Vibrations (calculated, gas phase, harmonic)**

CSCNC(=O)CS(C)(=O)=O, C5H11NO3S2

Frequencies (harmonic, cm-1): 45, 62, 69, 93, 103, 155, 194, 218, 228, 267, 283, 322, 357, 380, 418, 468, 517, 595, 661, 686, 718, 736, 757, 812, 834, 921, 961, 982, 987, 995, 1047, 1086, 1137, 1182, 1250, 1282, 1287, 1334, 1363, 1366, 1375, 1440, 1457, 1461, 1466, 1481, 1502, 1574, 1760, 3040, 3048, 3080, 3084, 3130, 3145, 3154, 3160, 3165, 3172, 3569
Zero-point energy: 451 kJ/mol
Entropy at 298.15 K (vibrations below 60 cm^-1 counted as 60): 476.3 J/(mol K)
Rotational constants (GHz): 1.334, 0.577, 0.485

CC[C@H]1CCCC[C@H]1/C=C/[C@@H]1C[C@@H]2SCN[C@H]2CN1, C16H28N2S

Frequencies (harmonic, cm-1): 17, 31, 47, 80, 88, 98, 130, 154, 174, 196, 216, 226, 246, 265, 286, 307, 323, 342, 360, 384, 401, 438, 448, 467, 492, 504, 520, 552, 578, 620, 667, 690, 765, 781, 799, 807, 835, 838, 842, 859, 868, 914, 920, 934, 942, 952, 968, 1002, 1006, 1017, 1041, 1050, 1055, 1061, 1065, 1077, 1100, 1107, 1111, 1120, 1130, 1138, 1158, 1162, 1182, 1195, 1197, 1210, 1224, 1234, 1250, 1271, 1281, 1284, 1294, 1301, 1305, 1320, 1327, 1327, 1333, 1347, 1362, 1362, 1372, 1379, 1383, 1385, 1388, 1391, 1403, 1410, 1415, 1417, 1477, 1486, 1487, 1489, 1490, 1494, 1497, 1505, 1507, 1509, 1510, 1515, 1716, 2902, 2930, 2982, 3008, 3014, 3016, 3018, 3023, 3026, 3032, 3038, 3041, 3046, 3058, 3065, 3070, 3072, 3078, 3084, 3095, 3099, 3105, 3114, 3128, 3150, 3164, 3488, 3529
Zero-point energy: 1121 kJ/mol
Entropy at 298.15 K (vibrations below 60 cm^-1 counted as 60): 579.8 J/(mol K)
Rotational constants (GHz): 0.680, 0.146, 0.134

CC[C@H]1CCCC[C@H]1/C=C/[C@@H]1C[C@@H]2SCN[C@@H]2CN1, C16H28N2S

Frequencies (harmonic, cm-1): 14, 34, 36, 68, 73, 82, 106, 127, 190, 200, 209, 226, 240, 248, 269, 308, 333, 343, 358, 385, 415, 421, 440, 473, 494, 518, 547, 563, 584, 598, 649, 704, 762, 766, 796, 805, 829, 834, 845, 869, 881, 908, 919, 929, 938, 968, 992, 993, 1003, 1009, 1016, 1025, 1029, 1057, 1066, 1071, 1109, 1113, 1118, 1122, 1127, 1142, 1151, 1159, 1166, 1176, 1198, 1212, 1221, 1236, 1243, 1265, 1272, 1282, 1291, 1300, 1308, 1317, 1321, 1328, 1330, 1347, 1350, 1356, 1360, 1371, 1385, 1388, 1388, 1391, 1404, 1406, 1417, 1419, 1440, 1478, 1487, 1490, 1494, 1495, 1496, 1508, 1510, 1515, 1516, 1521, 1710, 2969, 2980, 2981, 2992, 3013, 3015, 3018, 3022, 3022, 3026, 3030, 3036, 3051, 3057, 3072, 3074, 3076, 3081, 3085, 3090, 3108, 3108, 3109, 3115, 3118, 3132, 3512, 3541
Zero-point energy: 1119 kJ/mol
Entropy at 298.15 K (vibrations below 60 cm^-1 counted as 60): 588.3 J/(mol K)
Rotational constants (GHz): 0.748, 0.130, 0.117

CC(C)(C)[C@H]1CCC[C@H](N)C1, C10H21N

Frequencies (harmonic, cm-1): 23, 97, 157, 187, 232, 252, 260, 266, 274, 286, 332, 339, 362, 395, 414, 443, 475, 488, 525, 653, 761, 807, 835, 851, 895, 906, 924, 942, 948, 953, 956, 1015, 1023, 1041, 1057, 1061, 1087, 1110, 1122, 1159, 1198, 1213, 1255, 1266, 1284, 1287, 1305, 1336, 1346, 1374, 1386, 1391, 1400, 1401, 1402, 1410, 1426, 1430, 1482, 1485, 1488, 1492, 1492, 1498, 1504, 1514, 1517, 1528, 1654, 2964, 3009, 3019, 3021, 3024, 3026, 3029, 3034, 3040, 3062, 3074, 3084, 3091, 3093, 3098, 3101, 3112, 3115, 3118, 3491, 3577
Zero-point energy: 789 kJ/mol
Entropy at 298.15 K (vibrations below 60 cm^-1 counted as 60): 442.0 J/(mol K)
Rotational constants (GHz): 1.794, 0.738, 0.649

CC(C)(C)[C@H]1CCC[C@@H](N)C1, C10H21N

Frequencies (harmonic, cm-1): 24, 108, 154, 174, 232, 245, 256, 270, 276, 297, 317, 343, 366, 390, 414, 442, 465, 479, 536, 549, 767, 806, 850, 858, 895, 906, 937, 948, 949, 956, 960, 1004, 1036, 1041, 1057, 1081, 1099, 1114, 1128, 1167, 1206, 1222, 1262, 1272, 1285, 1288, 1296, 1319, 1343, 1348, 1377, 1383, 1395, 1400, 1402, 1413, 1429, 1431, 1485, 1488, 1490, 1492, 1496, 1498, 1508, 1514, 1518, 1528, 1654, 2939, 2973, 3018, 3022, 3024, 3026, 3027, 3029, 3035, 3067, 3077, 3079, 3090, 3094, 3099, 3103, 3114, 3117, 3118, 3490, 3577
Zero-point energy: 788 kJ/mol
Entropy at 298.15 K (vibrations below 60 cm^-1 counted as 60): 443.2 J/(mol K)
Rotational constants (GHz): 1.763, 0.714, 0.590

c1nnc2c(n1)OCO2, C4H3N3O2

Frequencies (harmonic, cm-1): 61, 200, 305, 395, 483, 566, 624, 656, 728, 799, 812, 912, 952, 980, 1003, 1110, 1148, 1194, 1222, 1262, 1304, 1421, 1452, 1491, 1559, 1631, 1683, 3084, 3151, 3223
Zero-point energy: 212 kJ/mol
Entropy at 298.15 K (vibrations below 60 cm^-1 counted as 60): 337.9 J/(mol K)
Rotational constants (GHz): 4.025, 1.759, 1.234